# Proton affinities of Cc1ccc(CSCC(C)C)cc1 (calculated, isolated molecules, 298.15 K, ±2 kJ/mol)

ion formed: atom | proton affinity (kJ/mol)
- Cc1ccc(C[SH+]CC(C)C)cc1: S | 877